**Enthalpies of isomers (computed, gas phase, 298.15 K)**

C14H10ClNO2 (±1.2 kJ/mol):

isomer,enthalpy above the lowest of these (kJ/mol)
O=[N+]([O-])c1cccc(/C=C/c2ccc(Cl)cc2)c1,0.0
O=[N+]([O-])c1cccc(/C=C\c2ccc(Cl)cc2)c1,12.5

C11H12OS (±2 kJ/mol):

isomer,enthalpy above the lowest of these (kJ/mol)
CC(=O)c1cccc2c1CSCC2,0.0
O=C(/C=C\S)CCc1ccccc1,54.1
C=CC[C@@H](C=O)/C=C/c1cccs1,164.5
CC#CCSCOc1ccccc1,220.1

C11H9ClF2O2 (±1.1 kJ/mol):

isomer,enthalpy above the lowest of these (kJ/mol)
O=C1OC[C@@H](c2ccc(Cl)cc2)[C@@H]1C(F)F,0.0
O=C1OC[C@@H](c2ccc(Cl)cc2)[C@H]1C(F)F,7.9

C13H17ClN2S (±1.1 kJ/mol):

isomer,enthalpy above the lowest of these (kJ/mol)
C[C@@H](/N=C/c1cccnc1)[C@@]1(Cl)CCCSC1,0.0
C[C@@H](/N=C/c1cccnc1)[C@]1(Cl)CCCSC1,0.7
C[C@@H](/N=C\c1cccnc1)[C@@]1(Cl)CCCSC1,25.8
C[C@@H](/N=C\c1cccnc1)[C@]1(Cl)CCCSC1,26.3

C10H15N (±2 kJ/mol):

isomer,enthalpy above the lowest of these (kJ/mol)
CC(C)(C)Cc1ccccn1,0.0
N#C[C@@H]1CC[C@@H]2CCCC[C@H]21,1.1
CCc1cc(C)cc(NC)c1,12.3
CNc1ccc(C(C)C)cc1,20.6
C#C[C@@]12CCCC[C@@H]1NCC2,180.6
C#C[C@@H]1CCN[C@H]2CC[C@H]2C1,274.1

C15H20N2O3 (±1.3 kJ/mol):

isomer,enthalpy above the lowest of these (kJ/mol)
CC(=O)Nc1cnc2c(c1)CC[C@@H]1OC[C@H](O)C[C@H]1C2,0.0
CC(=O)Nc1cnc2c(c1)CC[C@@H]1OC[C@@H](O)C[C@H]1C2,4.1
CC(=O)Nc1cnc2c(c1)CC[C@@H]1OC[C@H](O)C[C@@H]1C2,18.7
CC(=O)Nc1cnc2c(c1)CC[C@@H]1OC[C@@H](O)C[C@@H]1C2,20.2

C8H14NOP (±2 kJ/mol):

isomer,enthalpy above the lowest of these (kJ/mol)
C[P@@](CC#N)[C@H]1CCCCO1,0.0
CP(C)[C@@H](O)Cn1cccc1,4.5
CP(C)[C@@H]1CC[C@H](C#N)OC1,12.5
CN(C)c1cc(P(C)C)co1,49.6

C7H11NO2 (±0.8 kJ/mol):

isomer,enthalpy above the lowest of these (kJ/mol)
C=C[C@@H](O/C=C/C)C(N)=O,0.0
C=C[C@@H](O/C=C\C)C(N)=O,0.9